Computed bonds broken and formed (isolated molecules, 298.15 K, bond dissociation enthalpies in kcal/mol, ±0.5 kcal/mol)

CCC(O)C(O)C=O + hydrogen chloride (Cl) → O=CC(O)C(O)CCCl + hydrogen ([H][H]); broken C-H in CCC(O)C(O)C=O 101.6, Cl-H in hydrogen chloride (Cl) 103.0; formed C-Cl in O=CC(O)C(O)CCCl 85.2, H-H in hydrogen ([H][H]) 104.1; ΔH 204.6 - 189.3 = 15.3 kcal/mol